Conformers (computed, isolated molecules, atoms numbered as in the SMILES, hydrogens last, machine-learned potential, ±0.004 eV)

O=C(O)c1cccc(CCF)c1:

conformer,shape,ΔE (eV)
1,O1-C2-O3-H13 0°; O1-C2-C4-C5 179°; C7-C8-C9-C10 -90°; C8-C9-C10-F11 179°,0.000
2,O1-C2-O3-H13 0°; O1-C2-C4-C5 -1°; C7-C8-C9-C10 -90°; C8-C9-C10-F11 180°,0.002
3,O1-C2-O3-H13 0°; O1-C2-C4-C5 1°; C7-C8-C9-C10 -82°; C8-C9-C10-F11 65°,0.007
4,O1-C2-O3-H13 0°; O1-C2-C4-C5 179°; C7-C8-C9-C10 18°; C8-C9-C10-F11 176°,0.083
5,O1-C2-O3-H13 -172°; O1-C2-C4-C5 22°; C7-C8-C9-C10 104°; C8-C9-C10-F11 65°,0.244

O=C(O)c1cccc(CCS)c1:

conformer,shape,ΔE (eV)
1,O1-C2-O3-H13 0°; O1-C2-C4-C5 179°; C7-C8-C9-C10 -103°; C8-C9-C10-S11 66°; C9-C10-S11-H21 -63°,0.000
2,O1-C2-O3-H13 0°; O1-C2-C4-C5 -1°; C7-C8-C9-C10 -104°; C8-C9-C10-S11 66°; C9-C10-S11-H21 -63°,0.005
3,O1-C2-O3-H13 0°; O1-C2-C4-C5 -1°; C7-C8-C9-C10 -74°; C8-C9-C10-S11 -66°; C9-C10-S11-H21 62°,0.011
4,O1-C2-O3-H13 0°; O1-C2-C4-C5 179°; C7-C8-C9-C10 -72°; C8-C9-C10-S11 -67°; C9-C10-S11-H21 61°,0.014
5,O1-C2-O3-H13 0°; O1-C2-C4-C5 -179°; C7-C8-C9-C10 89°; C8-C9-C10-S11 -178°; C9-C10-S11-H21 -64°,0.028

O=CCCc1cccc(C2CC2)c1:

conformer,shape,ΔE (eV)
1,O1-C2-C3-C4 12°; C2-C3-C4-C5 77°; C3-C4-C5-C6 87°; C8-C9-C10-C11 36°,0.000
2,O1-C2-C3-C4 -10°; C2-C3-C4-C5 -74°; C3-C4-C5-C6 -81°; C8-C9-C10-C11 134°,0.036
3,O1-C2-C3-C4 0°; C2-C3-C4-C5 -180°; C3-C4-C5-C6 -90°; C8-C9-C10-C11 -56°,0.041
4,O1-C2-C3-C4 12°; C2-C3-C4-C5 77°; C3-C4-C5-C6 -92°; C8-C9-C10-C11 -127°,0.047
5,O1-C2-C3-C4 -12°; C2-C3-C4-C5 -77°; C3-C4-C5-C6 -86°; C8-C9-C10-C11 -126°,0.047

O=CCCc1cccc(C=O)c1:

conformer,shape,ΔE (eV)
1,O1-C2-C3-C4 10°; C2-C3-C4-C5 75°; C3-C4-C5-C6 -96°; C8-C9-C10-O11 179°,0.000
2,O1-C2-C3-C4 -10°; C2-C3-C4-C5 -76°; C3-C4-C5-C6 -85°; C8-C9-C10-O11 0°,0.011
3,O1-C2-C3-C4 -1°; C2-C3-C4-C5 179°; C3-C4-C5-C6 -97°; C8-C9-C10-O11 179°,0.020
4,O1-C2-C3-C4 10°; C2-C3-C4-C5 76°; C3-C4-C5-C6 81°; C8-C9-C10-O11 179°,0.044
5,O1-C2-C3-C4 -118°; C2-C3-C4-C5 -178°; C3-C4-C5-C6 -87°; C8-C9-C10-O11 180°,0.068

O=CCCc1cccc(CO)c1:

conformer,shape,ΔE (eV)
1,O1-C2-C3-C4 -11°; C2-C3-C4-C5 -74°; C3-C4-C5-C6 -82°; C8-C9-C10-O11 72°; C9-C10-O11-H23 55°,0.000
2,O1-C2-C3-C4 11°; C2-C3-C4-C5 76°; C3-C4-C5-C6 -95°; C8-C9-C10-O11 -133°; C9-C10-O11-H23 55°,0.001
3,O1-C2-C3-C4 0°; C2-C3-C4-C5 -180°; C3-C4-C5-C6 -84°; C8-C9-C10-O11 -136°; C9-C10-O11-H23 56°,0.003
4,O1-C2-C3-C4 0°; C2-C3-C4-C5 -179°; C3-C4-C5-C6 -96°; C8-C9-C10-O11 126°; C9-C10-O11-H23 -56°,0.004
5,O1-C2-C3-C4 0°; C2-C3-C4-C5 -180°; C3-C4-C5-C6 -87°; C8-C9-C10-O11 35°; C9-C10-O11-H23 -172°,0.048

O=CCCc1cccc(Cl)c1:

conformer,shape,ΔE (eV)
1,O1-C2-C3-C4 11°; C2-C3-C4-C5 77°; C3-C4-C5-C6 -93°,0.000
2,O1-C2-C3-C4 -1°; C2-C3-C4-C5 -180°; C3-C4-C5-C6 -91°,0.006
3,O1-C2-C3-C4 -117°; C2-C3-C4-C5 -178°; C3-C4-C5-C6 -86°,0.057
4,O1-C2-C3-C4 135°; C2-C3-C4-C5 -62°; C3-C4-C5-C6 -70°,0.069
5,O1-C2-C3-C4 -111°; C2-C3-C4-C5 -63°; C3-C4-C5-C6 103°,0.070